Reaction energies (calculated, isolated molecules, 298.15 K, ±3 kJ/mol)

| reaction | reaction enthalpy (kJ/mol) | Gibbs energy of reaction (kJ/mol) |
| --- | --- | --- |
| O=C(O)CCC(Br)CCO + methanol, CO -> COC(=O)CCC(Br)CCO + water, O | -16.9 | -12.0 |